**Calculated conformers (gas phase, atoms numbered as in the SMILES, hydrogens last, ±0.004 eV)**

COC(CC(C)=O)(OC)C(C)C

conformer: shape | energy above the lowest (eV)
1: C1-O2-C3-C4 175°; O2-C3-C4-C5 71°; C3-C4-C5-C6 -74°; O2-C3-O8-C9 60°; O2-C3-C10-C11 -173° | 0.000
2: C1-O2-C3-C4 -61°; O2-C3-C4-C5 -64°; C3-C4-C5-C6 69°; O2-C3-O8-C9 61°; O2-C3-C10-C11 179° | 0.024
3: C1-O2-C3-C4 175°; O2-C3-C4-C5 171°; C3-C4-C5-C6 71°; O2-C3-O8-C9 55°; O2-C3-C10-C11 -53° | 0.093
4: C1-O2-C3-C4 -53°; O2-C3-C4-C5 -168°; C3-C4-C5-C6 -69°; O2-C3-O8-C9 44°; O2-C3-C10-C11 68° | 0.130

COC(CC(C)=O)(OC)C(F)F

1: C1-O2-C3-C4 -59°; O2-C3-C4-C5 97°; C3-C4-C5-C6 92°; O2-C3-O8-C9 56°; O2-C3-C10-F11 -169° | 0.000
2: C1-O2-C3-C4 -57°; O2-C3-C4-C5 -50°; C3-C4-C5-C6 -114°; O2-C3-O8-C9 56°; O2-C3-C10-F11 -173° | 0.011
3: C1-O2-C3-C4 -57°; O2-C3-C4-C5 -169°; C3-C4-C5-C6 -64°; O2-C3-O8-C9 59°; O2-C3-C10-F11 -169° | 0.055
4: C1-O2-C3-C4 -60°; O2-C3-C4-C5 97°; C3-C4-C5-C6 91°; O2-C3-O8-C9 54°; O2-C3-C10-F11 -54° | 0.057
5: C1-O2-C3-C4 180°; O2-C3-C4-C5 63°; C3-C4-C5-C6 -162°; O2-C3-O8-C9 59°; O2-C3-C10-F11 -163° | 0.062

COC(CC(C)=O)(OC)[C@@H]1CO1

1: C1-O2-C3-C4 175°; O2-C3-C4-C5 -69°; C3-C4-C5-C6 62°; O2-C3-O8-C9 -60°; O2-C3-C10-C11 134° | 0.000
2: C1-O2-C3-C4 -62°; O2-C3-C4-C5 175°; C3-C4-C5-C6 -100°; O2-C3-O8-C9 62°; O2-C3-C10-C11 28° | 0.005
3: C1-O2-C3-C4 -68°; O2-C3-C4-C5 -61°; C3-C4-C5-C6 86°; O2-C3-O8-C9 63°; O2-C3-C10-C11 27° | 0.016
4: C1-O2-C3-C4 177°; O2-C3-C4-C5 -52°; C3-C4-C5-C6 103°; O2-C3-O8-C9 -62°; O2-C3-C10-C11 -108° | 0.024
5: C1-O2-C3-C4 171°; O2-C3-C4-C5 -166°; C3-C4-C5-C6 -67°; O2-C3-O8-C9 61°; O2-C3-C10-C11 -20° | 0.050